# Calculated enthalpies of isomers of C11H19N (isolated molecules, 298.15 K, ±0.9 kJ/mol)

isomer: ΔH relative to the lowest isomer listed (kJ/mol)
- C=C[C@@]1(C)CC[C@H]2CCN[C@H]2C1: 1.5
- C=C[C@@]1(C)CC[C@@H]2CCN[C@H]2C1: 2.6
- C=C[C@@]1(C)CC[C@@H]2CCN[C@@H]2C1: 0.9
- C=C[C@@]1(C)CC[C@H]2CCN[C@@H]2C1: 0.0